Calculated bonds broken and formed (gas phase, 298.15 K, bond dissociation enthalpies in kJ/mol, ±2 kJ/mol)

CCC(C=O)Oc1ccccc1 + F (hydrogen fluoride) -> O=CF + CCCOc1ccccc1; broken C-C in CCC(C=O)Oc1ccccc1 332.0, F-H in F (hydrogen fluoride) 570.3; formed C-F in O=CF 504.0, C-H in CCCOc1ccccc1 403.7; ΔH 902.3 - 907.7 = -5.4 kJ/mol